Conformers (calculated, gas phase, atoms numbered as in the SMILES, hydrogens last, ±0.4 kJ/mol)

NCC[C@H](N)CC1CC1

{"conformer": "1", "shape": "H10-N1-C2-C3 178°; N1-C2-C3-C4 76°; C2-C3-C4-N5 -63°; C3-C4-N5-H17 -60°; C3-C4-C6-C7 -65°; hydrogen bond N1-H···N5 2.25 Å", "energy_above_the_lowest_kj_per_mol": 0.0}
{"conformer": "2", "shape": "H10-N1-C2-C3 63°; N1-C2-C3-C4 -70°; C2-C3-C4-N5 64°; C3-C4-N5-H17 167°; C3-C4-C6-C7 -174°; hydrogen bond N1-H···N5 2.26 Å", "energy_above_the_lowest_kj_per_mol": 0.2}
{"conformer": "3", "shape": "H10-N1-C2-C3 -177°; N1-C2-C3-C4 -52°; C2-C3-C4-N5 -50°; C3-C4-N5-H17 65°; C3-C4-C6-C7 -170°", "energy_above_the_lowest_kj_per_mol": 1.1}
{"conformer": "4", "shape": "H10-N1-C2-C3 -52°; N1-C2-C3-C4 -57°; C2-C3-C4-N5 -53°; C3-C4-N5-H17 179°; C3-C4-C6-C7 -178°", "energy_above_the_lowest_kj_per_mol": 1.4}
{"conformer": "5", "shape": "H10-N1-C2-C3 -178°; N1-C2-C3-C4 -174°; C2-C3-C4-N5 -64°; C3-C4-N5-H17 177°; C3-C4-C6-C7 -179°", "energy_above_the_lowest_kj_per_mol": 2.5}

NCC[C@H](N)C[N+](=O)[O-]

{"conformer": "1", "shape": "H10-N1-C2-C3 68°; N1-C2-C3-C4 68°; C2-C3-C4-N5 -73°; C3-C4-N5-H17 167°; C3-C4-C6-N7 -67°; hydrogen bond N5-H···N1 2.15 Å", "energy_above_the_lowest_kj_per_mol": 0.0}
{"conformer": "2", "shape": "H10-N1-C2-C3 67°; N1-C2-C3-C4 53°; C2-C3-C4-N5 -179°; C3-C4-N5-H17 55°; C3-C4-C6-N7 50°; hydrogen bond N5-H···O9 2.29 Å", "energy_above_the_lowest_kj_per_mol": 3.1}
{"conformer": "3", "shape": "H10-N1-C2-C3 -179°; N1-C2-C3-C4 -49°; C2-C3-C4-N5 -52°; C3-C4-N5-H17 67°; C3-C4-C6-N7 -61°", "energy_above_the_lowest_kj_per_mol": 5.2}
{"conformer": "4", "shape": "H10-N1-C2-C3 70°; N1-C2-C3-C4 179°; C2-C3-C4-N5 -63°; C3-C4-N5-H17 172°; C3-C4-C6-N7 178°", "energy_above_the_lowest_kj_per_mol": 5.4}
{"conformer": "5", "shape": "H10-N1-C2-C3 -173°; N1-C2-C3-C4 63°; C2-C3-C4-N5 -75°; C3-C4-N5-H17 -60°; C3-C4-C6-N7 -58°; hydrogen bond N5-H···N1 2.28 Å", "energy_above_the_lowest_kj_per_mol": 5.9}

NCC[C@H](N)Cc1ccccc1

{"conformer": "1", "shape": "H13-N1-C2-C3 -173°; N1-C2-C3-C4 -61°; C2-C3-C4-N5 -62°; C3-C4-N5-H20 63°; C3-C4-C6-C7 -176°", "energy_above_the_lowest_kj_per_mol": 0.0}
{"conformer": "2", "shape": "H13-N1-C2-C3 -63°; N1-C2-C3-C4 -173°; C2-C3-C4-N5 -63°; C3-C4-N5-H20 -177°; C3-C4-C6-C7 -177°", "energy_above_the_lowest_kj_per_mol": 0.1}
{"conformer": "3", "shape": "H13-N1-C2-C3 -71°; N1-C2-C3-C4 61°; C2-C3-C4-N5 -179°; C3-C4-N5-H20 59°; C3-C4-C6-C7 -180°", "energy_above_the_lowest_kj_per_mol": 1.6}
{"conformer": "4", "shape": "H13-N1-C2-C3 46°; N1-C2-C3-C4 -69°; C2-C3-C4-N5 66°; C3-C4-N5-H20 178°; C3-C4-C6-C7 -172°; hydrogen bond N1-H···N5 2.29 Å", "energy_above_the_lowest_kj_per_mol": 2.0}
{"conformer": "5", "shape": "H13-N1-C2-C3 -179°; N1-C2-C3-C4 -55°; C2-C3-C4-N5 -57°; C3-C4-N5-H20 65°; C3-C4-C6-C7 -62°", "energy_above_the_lowest_kj_per_mol": 2.1}

C#CC[C@H](O)CC

{"conformer": "1", "shape": "C2-C3-C4-O5 -57°; C3-C4-O5-H12 54°; C3-C4-C6-C7 -178°", "energy_above_the_lowest_kj_per_mol": 0.0}
{"conformer": "2", "shape": "C2-C3-C4-O5 -57°; C3-C4-O5-H12 53°; C3-C4-C6-C7 -66°", "energy_above_the_lowest_kj_per_mol": 2.2}
{"conformer": "3", "shape": "C2-C3-C4-O5 60°; C3-C4-O5-H12 -56°; C3-C4-C6-C7 -176°", "energy_above_the_lowest_kj_per_mol": 2.6}
{"conformer": "4", "shape": "C2-C3-C4-O5 64°; C3-C4-O5-H12 -59°; C3-C4-C6-C7 -59°", "energy_above_the_lowest_kj_per_mol": 3.2}
{"conformer": "5", "shape": "C2-C3-C4-O5 -60°; C3-C4-O5-H12 54°; C3-C4-C6-C7 60°", "energy_above_the_lowest_kj_per_mol": 3.5}

C#CC[C@H](O)CC(=O)OO

{"conformer": "1", "shape": "C2-C3-C4-O5 -174°; C3-C4-O5-H15 -71°; C3-C4-C6-C7 63°; C4-C6-C7-O8 28°; C6-C7-O9-O10 -177°; hydrogen bond O5-H···O8 2.08 Å; hydrogen bond O10-H···O8 1.85 Å", "energy_above_the_lowest_kj_per_mol": 0.0}
{"conformer": "2", "shape": "C2-C3-C4-O5 -57°; C3-C4-O5-H15 54°; C3-C4-C6-C7 -65°; C4-C6-C7-O8 -31°; C6-C7-O9-O10 178°; hydrogen bond O10-H···O8 1.84 Å", "energy_above_the_lowest_kj_per_mol": 3.5}
{"conformer": "3", "shape": "C2-C3-C4-O5 59°; C3-C4-O5-H15 -50°; C3-C4-C6-C7 -68°; C4-C6-C7-O8 -5°; C6-C7-O9-O10 179°; hydrogen bond O10-H···O8 1.84 Å", "energy_above_the_lowest_kj_per_mol": 3.6}
{"conformer": "4", "shape": "C2-C3-C4-O5 -58°; C3-C4-O5-H15 54°; C3-C4-C6-C7 -66°; C4-C6-C7-O8 -22°; C6-C7-O9-O10 177°; hydrogen bond O10-H···O8 1.84 Å", "energy_above_the_lowest_kj_per_mol": 3.6}
{"conformer": "5", "shape": "C2-C3-C4-O5 70°; C3-C4-O5-H15 -84°; C3-C4-C6-C7 74°; C4-C6-C7-O8 49°; C6-C7-O9-O10 -179°; hydrogen bond O5-H···O8 2.03 Å; hydrogen bond O10-H···O8 1.84 Å", "energy_above_the_lowest_kj_per_mol": 5.3}

C#CC[C@H](O)CC(N)=O

{"conformer": "1", "shape": "C2-C3-C4-O5 -177°; C3-C4-O5-H14 -177°; C3-C4-C6-C7 -178°; C4-C6-C7-N8 155°; C6-C7-N8-H17 -2°; hydrogen bond O5-H···O9 1.96 Å", "energy_above_the_lowest_kj_per_mol": 0.0}
{"conformer": "2", "shape": "C2-C3-C4-O5 -178°; C3-C4-O5-H14 -82°; C3-C4-C6-C7 59°; C4-C6-C7-N8 -128°; C6-C7-N8-H17 176°; hydrogen bond O5-H···O9 1.96 Å", "energy_above_the_lowest_kj_per_mol": 0.8}
{"conformer": "3", "shape": "C2-C3-C4-O5 -56°; C3-C4-O5-H14 51°; C3-C4-C6-C7 53°; C4-C6-C7-N8 62°; C6-C7-N8-H17 -173°; hydrogen bond N8-H···O5 2.12 Å", "energy_above_the_lowest_kj_per_mol": 5.0}
{"conformer": "4", "shape": "C2-C3-C4-O5 -56°; C3-C4-O5-H14 53°; C3-C4-C6-C7 -168°; C4-C6-C7-N8 -40°; C6-C7-N8-H17 -178°; hydrogen bond N8-H···O5 2.04 Å", "energy_above_the_lowest_kj_per_mol": 5.6}
{"conformer": "5", "shape": "C2-C3-C4-O5 68°; C3-C4-O5-H14 -178°; C3-C4-C6-C7 -177°; C4-C6-C7-N8 159°; C6-C7-N8-H17 173°; hydrogen bond O5-H···O9 1.97 Å", "energy_above_the_lowest_kj_per_mol": 5.9}